**Conformers, calculated (isolated molecules, atoms numbered as in the SMILES, hydrogens last, from a machine-learned potential, ±0.004 eV)**

**NC/C(O)=C/C(=O)O**

conformer: shape | relative energy (eV)
1: H9-N1-C2-C3 61°; N1-C2-C3-O4 57°; C2-C3-O4-H13 -180°; C3-C5-C6-O7 -1°; C5-C6-O8-H15 -180°; hydrogen bond O4-H···O7 1.73 Å | 0.000
2: H9-N1-C2-C3 -60°; N1-C2-C3-O4 180°; C2-C3-O4-H13 -180°; C3-C5-C6-O7 0°; C5-C6-O8-H15 180°; hydrogen bond O4-H···O7 1.72 Å | 0.003
3: H9-N1-C2-C3 177°; N1-C2-C3-O4 -57°; C2-C3-O4-H13 180°; C3-C5-C6-O7 0°; C5-C6-O8-H15 -180°; hydrogen bond O4-H···O7 1.72 Å | 0.050
4: H9-N1-C2-C3 -72°; N1-C2-C3-O4 -69°; C2-C3-O4-H13 179°; C3-C5-C6-O7 0°; C5-C6-O8-H15 -180°; hydrogen bond O4-H···O7 1.74 Å | 0.118
5: H9-N1-C2-C3 61°; N1-C2-C3-O4 180°; C2-C3-O4-H13 -180°; C3-C5-C6-O7 180°; C5-C6-O8-H15 180° | 0.204

**NC/C(O)=C\C(=O)O**

1: H9-N1-C2-C3 -125°; N1-C2-C3-O4 2°; C2-C3-O4-H13 0°; C3-C5-C6-O7 0°; C5-C6-O8-H15 180°; hydrogen bond O4-H···N1 1.83 Å | 0.000
2: H9-N1-C2-C3 -138°; N1-C2-C3-O4 11°; C2-C3-O4-H13 -3°; C3-C5-C6-O7 176°; C5-C6-O8-H15 180°; hydrogen bond O4-H···N1 1.84 Å | 0.112
3: H9-N1-C2-C3 -119°; N1-C2-C3-O4 0°; C2-C3-O4-H13 0°; C3-C5-C6-O7 0°; C5-C6-O8-H15 0°; hydrogen bond O4-H···N1 1.82 Å | 0.195
4: H9-N1-C2-C3 53°; N1-C2-C3-O4 -101°; C2-C3-O4-H13 177°; C3-C5-C6-O7 -8°; C5-C6-O8-H15 179° | 0.207
5: H9-N1-C2-C3 -79°; N1-C2-C3-O4 -102°; C2-C3-O4-H13 177°; C3-C5-C6-O7 -6°; C5-C6-O8-H15 179°; hydrogen bond N1-H···O7 2.29 Å | 0.239